**Enthalpies of isomers (calculated, isolated molecules, 298.15 K)**

C8H5NO (±0.5 kcal/mol):

isomer: ΔH relative to the lowest isomer listed (kcal/mol)
- C#Cc1cc(C=O)ccn1: 3.1
- C#Cc1ccc(C=O)cn1: 2.1
- C#Cc1ccc(C=O)nc1: 0.0
- C#Cc1ncccc1C=O: 2.6
- C#Cc1cnccc1C=O: 2.6

C17H29NO5S (±1 kcal/mol):

- CC(=O)NC[C@@H](C)CO[C@]1(O)C[C@@H](O)O[C@H](/C=C/C2CCCC2)S1: 8.4
- CN(CC(=O)O)[C@@H]1CC[C@@H](C[C@@H]2CCOC[C@@H](C(=O)O)C2)CCS1: 0.0
- O=C(O)[C@@]1(CN[C@@H]2CCC[C@H](CCO)O2)CCC[C@@H]2OCC[C@@H]2S1: 5.8
- CS(=O)(=O)[C@@]1(CCO)[C@@H]2OC[C@H]3CCCC[C@@H]3CC[C@@H]2N[C@@H]1C=O: 26.9